Heats of reaction, computed (isolated molecules, 298.15 K, ±0.6 to 1.3 kcal/mol)

reaction,type,heat of reaction (kcal/mol)
CC(CSc1cnc(C#N)nn1)Oc1snc([N+](=O)[O-])c1C#N + ClCl -> CC(Cl)(CSc1cnc(C#N)nn1)Oc1snc([N+](=O)[O-])c1C#N + Cl,chlorination of a saturated carbon,-25.8
CC(CSc1cnc(C#N)nn1)Oc1snc([N+](=O)[O-])c1C#N + ClCl -> N#Cc1ncc(SCC(CCl)Oc2snc([N+](=O)[O-])c2C#N)nn1 + Cl,chlorination of a saturated carbon,-24.2
CC(CSc1cnc(C#N)nn1)Oc1snc([N+](=O)[O-])c1C#N + O[N+](=O)[O-] -> CC(CSc1nnc(C#N)nc1[N+](=O)[O-])Oc1snc([N+](=O)[O-])c1C#N + O,nitration of the aromatic ring with nitric acid,-18.1
CC(CSc1cnc(C#N)nn1)Oc1snc([N+](=O)[O-])c1C#N + 3 [H][H] -> CC(CSc1cnc(C#N)nn1)Oc1snc(N)c1C#N + 2 O,reduction of the nitro group with hydrogen,-124.9
C#CCC(=O)CN(C)C + C#N -> C#CCC(O)(C#N)CN(C)C,addition of hydrogen cyanide to the carbonyl group,-14.0
C#CCC(=O)CN(C)C + ClCl -> C#CCC(=O)CN(C)CCl + Cl,chlorination of a saturated carbon,-34.0
C#CCC(=O)CN(C)C + O -> C#CCC(O)(O)CN(C)C,hydration of the carbonyl group,-9.5
C#CCC(=O)CN(C)C + ClCl -> C#CC(Cl)C(=O)CN(C)C + Cl,chlorination of a saturated carbon,-23.5